Reaction enthalpies from bond strengths, calculated (gas phase, 298.15 K, bond dissociation enthalpies in kJ/mol, machine-learned potential, ±3 kJ/mol)

CS(=O)(=O)COC(=O)c1cccc(C=O)c1 + hydrogen, [H][H] → CS(=O)(=O)COC(=O)c1ccccc1 + formaldehyde, C=O
Broken: C-C in CS(=O)(=O)COC(=O)c1cccc(C=O)c1 412.8, H-H in hydrogen, [H][H] 435.4
Formed: C-H in CS(=O)(=O)COC(=O)c1ccccc1 474.0, C-H in formaldehyde, C=O 368.5
ΔH = 848.2 - 842.5 = 5.7 kJ/mol

CCc1cscc1C(C)=O + chloromethane, CCl → methane, C + CC(=O)c1cscc1CCCl
Broken: H-C in CCc1cscc1C(C)=O 426.3, C-Cl in chloromethane, CCl 349.7
Formed: H-C in methane, C 438.0, C-Cl in CC(=O)c1cscc1CCCl 361.5
ΔH = 776.0 - 799.5 = -23.5 kJ/mol

CCCOC(=O)C(O)Cc1ccccc1 + methane, C → butane, CCCC + O=C(O)C(O)Cc1ccccc1
Broken: C-O in CCCOC(=O)C(O)Cc1ccccc1 388.5, C-H in methane, C 438.0
Formed: C-C in butane, CCCC 373.9, O-H in O=C(O)C(O)Cc1ccccc1 465.3
ΔH = 826.5 - 839.2 = -12.7 kJ/mol

COCCC(O)Cc1ccccc1 + chlorine, ClCl → hydrogen chloride, Cl + COCC(Cl)C(O)Cc1ccccc1
Broken: H-C in COCCC(O)Cc1ccccc1 423.0, Cl-Cl in chlorine, ClCl 242.0
Formed: H-Cl in hydrogen chloride, Cl 431.1, C-Cl in COCC(Cl)C(O)Cc1ccccc1 360.8
ΔH = 665.0 - 791.9 = -126.9 kJ/mol

[C-]#[N+]CCC#C + hydrogen chloride, Cl → [C-]#[N+]C(Cl)CC#C + hydrogen, [H][H]
Broken: C-H in [C-]#[N+]CCC#C 395.1, Cl-H in hydrogen chloride, Cl 431.1
Formed: C-Cl in [C-]#[N+]C(Cl)CC#C 309.7, H-H in hydrogen, [H][H] 435.4
ΔH = 826.2 - 745.1 = 81.1 kJ/mol